Geometry (computed, isolated molecules, Å, at the energy minimum):

28
C8H16N2OSi
H -0.16 3.88 -0.44
H 2.74 0.82 -0.76
H -1.56 0.10 -0.31
N 1.40 -1.50 0.08
H 1.61 -1.68 -0.90
H 1.70 -2.32 0.58
C -0.80 -2.53 -0.55
H 1.50 0.81 2.06
H 2.52 2.56 -0.96
C -0.43 -1.36 1.59
C -0.05 -1.37 0.17
H 1.34 2.57 1.95
C -0.50 -0.07 -0.51
H -0.07 1.58 2.34
Si 0.47 1.51 -0.08
C -2.21 -2.84 -0.13
C 2.04 1.59 -1.08
C 0.84 1.62 1.74
O -0.24 -3.11 -1.44
N -0.77 -1.39 2.70
H -2.18 -3.37 0.83
C -0.65 2.92 -0.60
H 1.84 1.45 -2.15
H -0.42 -0.22 -1.59
H -0.91 2.85 -1.65
H -2.78 -1.93 0.03
H -1.58 2.92 -0.02
H -2.68 -3.47 -0.88
SMILES: CC(=O)[C@](N)(C#N)C[Si](C)(C)C

29
C12H11F3N2O
N -1.07 2.61 -2.52
C -0.59 -1.21 1.98
C -1.23 0.17 -2.02
C -1.03 -0.17 1.17
C 0.93 1.40 -2.15
H -1.13 -1.94 -2.24
O -2.44 0.21 -2.03
C -0.13 0.76 0.65
H -2.08 2.53 -2.43
C 1.26 -2.41 3.18
H 2.72 -0.49 2.01
N 2.05 1.30 -2.44
F 0.37 -3.41 3.30
C -0.48 1.51 -1.78
H -2.08 -0.09 0.93
H -0.07 2.77 -0.11
H 1.93 1.35 0.57
F 2.40 -2.94 2.73
C 1.22 0.64 0.96
C -0.45 -1.10 -2.20
H -0.86 2.52 -3.51
H 0.13 -1.04 -3.12
H -1.67 2.04 -0.10
C -0.61 1.84 -0.27
C 1.67 -0.40 1.77
F 1.50 -1.96 4.42
H 0.26 -1.22 -1.38
C 0.76 -1.32 2.28
H -1.29 -1.93 2.38
SMILES: CC(=O)[C@](N)(C#N)Cc1ccc(C(F)(F)F)cc1

23
C9H10N2O2
C 0.31 0.21 -2.86
H 0.38 -0.48 -3.69
O 0.51 -2.46 0.96
H -1.49 -2.40 -0.59
C -0.19 -1.49 0.82
H -2.30 -1.43 0.67
C 0.75 0.81 -0.80
O 0.92 -0.19 -1.71
H 1.55 1.48 1.05
N -1.80 1.40 1.94
H -0.26 2.73 -0.86
H -1.50 -0.61 -0.64
C -1.45 -1.49 -0.00
C -0.88 0.71 1.76
H 0.28 -0.67 3.49
C -0.25 1.43 -2.70
H 1.55 -1.22 2.63
C 1.27 0.55 0.56
H 2.15 -0.09 0.51
N 0.95 -0.41 2.77
C 0.03 1.82 -1.35
C 0.26 -0.17 1.51
H -0.79 1.98 -3.45
SMILES: CC(=O)[C@](N)(C#N)Cc1ccco1

23
C8H12N2O
H 2.71 0.94 1.83
H -1.94 1.32 1.18
C 1.92 1.29 1.18
N 0.03 2.17 -1.67
H -0.26 -3.53 -1.32
O -1.88 -0.88 -1.80
C -0.44 -2.76 -2.07
H 0.90 2.41 2.83
H 0.45 2.94 1.14
C -0.38 0.41 0.25
H 1.00 -1.04 -0.55
N -1.75 0.42 0.76
C -0.17 1.38 -0.84
H 2.22 1.51 0.17
C -0.90 -1.48 -1.42
H -1.19 -3.09 -2.78
H 0.42 0.05 2.23
C 0.85 2.16 1.78
H 0.50 -2.58 -2.59
H -2.40 0.29 -0.01
H -0.19 -1.70 0.57
C -0.05 -1.00 -0.26
C 0.54 0.74 1.41
SMILES: CC(=O)C[C@](N)(C#N)C1CC1